**Conformers, computed (gas phase, atoms numbered as in the SMILES, hydrogens last, ±0.4 kJ/mol)**

**OCC/C=C/C=C\C=C/C1CC1**

conformer: shape, energy above the lowest (kJ/mol)
- 1: H13-O1-C2-C3 51°; O1-C2-C3-C4 -63°; C2-C3-C4-C5 105°; C4-C5-C6-C7 179°; C6-C7-C8-C9 178°, 0.00
- 2: H13-O1-C2-C3 176°; O1-C2-C3-C4 -63°; C2-C3-C4-C5 -121°; C4-C5-C6-C7 180°; C6-C7-C8-C9 179°, 5.65
- 3: H13-O1-C2-C3 -49°; O1-C2-C3-C4 66°; C2-C3-C4-C5 14°; C4-C5-C6-C7 179°; C6-C7-C8-C9 -179°, 5.86
- 4: H13-O1-C2-C3 -72°; O1-C2-C3-C4 61°; C2-C3-C4-C5 110°; C4-C5-C6-C7 -179°; C6-C7-C8-C9 -179°, 6.29
- 5: H13-O1-C2-C3 -65°; O1-C2-C3-C4 -175°; C2-C3-C4-C5 -115°; C4-C5-C6-C7 180°; C6-C7-C8-C9 -178°, 6.43

**CSCNC(=O)COC(F)(F)F**

- 1: C1-S2-C3-N4 -66°; S2-C3-N4-C5 105°; C3-N4-C5-O6 5°; N4-C5-C7-O8 1°; C5-C7-O8-C9 177°, 0.00
- 2: C1-S2-C3-N4 65°; S2-C3-N4-C5 -106°; C3-N4-C5-O6 -4°; N4-C5-C7-O8 -6°; C5-C7-O8-C9 172°, 0.06
- 3: C1-S2-C3-N4 -66°; S2-C3-N4-C5 106°; C3-N4-C5-O6 8°; N4-C5-C7-O8 12°; C5-C7-O8-C9 101°, 0.53

**C=C/C=C(\C)C(C)(C)C**

- 1: C1-C2-C3-C4 178°; C3-C4-C6-C7 -10°, 0.00
- 2: C1-C2-C3-C4 -39°; C3-C4-C6-C7 -10°, 12.21

**C1CC[C@H](CN[C@H]2CCC[C@H]3SCCOC[C@H]32)NC1**

- 1: C3-C4-C5-N6 177°; C4-C5-N6-C7 173°; C5-N6-C7-C8 73°; C5 on C4 axial; N6 on C7 equatorial; S12 on C11 equatorial; C16 on C17 axial, 0.00
- 2: C3-C4-C5-N6 57°; C4-C5-N6-C7 172°; C5-N6-C7-C8 159°; C5 on C4 axial; N6 on C7 equatorial; S12 on C11 equatorial; C16 on C17 axial, 4.18
- 3: C3-C4-C5-N6 58°; C4-C5-N6-C7 172°; C5-N6-C7-C8 73°; C5 on C4 axial; N6 on C7 equatorial; S12 on C11 equatorial; C16 on C17 axial, 8.71
- 4: C3-C4-C5-N6 148°; C4-C5-N6-C7 71°; C5-N6-C7-C8 69°; C5 on C4 axial; N6 on C7 equatorial; S12 on C11 equatorial; C16 on C17 axial, 13.14
- 5: C3-C4-C5-N6 -69°; C4-C5-N6-C7 177°; C5-N6-C7-C8 76°; C5 on C4 axial; N6 on C7 equatorial; S12 on C11 equatorial; C16 on C17 axial, 15.94

**C1CC[C@H](CN[C@H]2CCC[C@@H]3SCCOC[C@@H]23)NC1**

- 1: C3-C4-C5-N6 -64°; C4-C5-N6-C7 -168°; C5-N6-C7-C8 76°; C5 on C4 equatorial; N6 on C7 axial; S12 on C11 equatorial; C16 on C17 equatorial, 0.00
- 2: C3-C4-C5-N6 -176°; C4-C5-N6-C7 -111°; C5-N6-C7-C8 -56°; C5 on C4 equatorial; N6 on C7 axial; S12 on C11 equatorial; C16 on C17 equatorial, 3.20
- 3: C3-C4-C5-N6 57°; C4-C5-N6-C7 54°; C5-N6-C7-C8 59°; C5 on C4 equatorial; N6 on C7 axial; S12 on C11 equatorial; C16 on C17 equatorial, 3.66
- 4: C3-C4-C5-N6 -65°; C4-C5-N6-C7 -151°; C5-N6-C7-C8 144°; C5 on C4 equatorial; N6 on C7 axial; S12 on C11 equatorial; C16 on C17 equatorial, 10.67
- 5: C3-C4-C5-N6 63°; C4-C5-N6-C7 -159°; C5-N6-C7-C8 153°; C5 on C4 equatorial; N6 on C7 axial; S12 on C11 equatorial; C16 on C17 equatorial, 16.31

**C1CC[C@H](CN[C@@H]2CCC[C@H]3SCCOC[C@@H]23)NC1**

- 1: C3-C4-C5-N6 176°; C4-C5-N6-C7 165°; C5-N6-C7-C8 -175°; C5 on C4 equatorial; N6 on C7 axial; S12 on C11 equatorial; C16 on C17 axial, 0.00
- 2: C3-C4-C5-N6 -177°; C4-C5-N6-C7 -52°; C5-N6-C7-C8 -62°; C5 on C4 equatorial; N6 on C7 axial; S12 on C11 equatorial; C16 on C17 axial, 1.40
- 3: C3-C4-C5-N6 -59°; C4-C5-N6-C7 -164°; C5-N6-C7-C8 -162°; C5 on C4 equatorial; N6 on C7 axial; S12 on C11 equatorial; C16 on C17 axial, 3.25
- 4: C3-C4-C5-N6 -60°; C4-C5-N6-C7 -166°; C5-N6-C7-C8 -162°; C5 on C4 equatorial; N6 on C7 axial; S12 on C11 equatorial; C16 on C17 axial, 3.30
- 5: C3-C4-C5-N6 -175°; C4-C5-N6-C7 114°; C5-N6-C7-C8 -166°; C5 on C4 equatorial; N6 on C7 axial; S12 on C11 equatorial; C16 on C17 axial, 5.39